Reaction enthalpies from bond strengths (calculated, isolated molecules, 298.15 K, bond dissociation enthalpies in kcal/mol, ±0.5 kcal/mol)

Nc1ccc(C2CC2)cn1 + ClCl (chlorine) → Nc1ccc(C2CC2Cl)cn1 + Cl (hydrogen chloride): ΔH -28.0 kcal/mol
  broken: C-H in Nc1ccc(C2CC2)cn1 108.1, Cl-Cl in ClCl (chlorine) 57.8
  formed: C-Cl in Nc1ccc(C2CC2Cl)cn1 90.9, H-Cl in Cl (hydrogen chloride) 103.0

Nc1ccc(Cl)cn1 + Br (hydrogen bromide) → Nc1cc(Br)c(Cl)cn1 + [H][H] (hydrogen): ΔH 15.6 kcal/mol
  broken: C-H in Nc1ccc(Cl)cn1 113.9, Br-H in Br (hydrogen bromide) 87.2
  formed: C-Br in Nc1cc(Br)c(Cl)cn1 81.4, H-H in [H][H] (hydrogen) 104.1